## Enthalpies of homolysis of CN(C)c1nc(C(=O)O)cs1 (calculated, isolated molecules, 298.15 K, machine-learned potential, ±0.02 eV)

bond: radicals formed; enthalpy of homolysis (eV)
C-N: methyl radical, [CH3] + C[N]c1nc(C(=O)O)cs1; 3.119
C-N: C[N]C + O=C(O)c1cs[c]n1; 4.430
C-C: CN(C)c1n[c]cs1 + O=[C]O; 4.703
C-O: CN(C)c1nc([C]=O)cs1 + hydroxyl radical, [OH]; 4.805
C-H: [CH2]N(C)c1nc(C(=O)O)cs1 + hydrogen atom, [H]; 3.975
O-H: CN(C)c1nc(C([O])=O)cs1 + hydrogen atom, [H]; 4.806
C-H: CN(C)c1nc(C(=O)O)[c]s1 + hydrogen atom, [H]; 5.235